Enthalpies of isomers, computed (gas phase, 298.15 K):

**C10H9FO2S (±0.2 kcal/mol)**

{"isomer": "O=C(S)/C=C/[C@H](O)c1ccc(F)cc1", "enthalpy_above_the_lowest_of_these_kcal_per_mol": 0.0}
{"isomer": "O=C(S)/C=C\\[C@H](O)c1ccc(F)cc1", "enthalpy_above_the_lowest_of_these_kcal_per_mol": 1.0}

**C9H20BNO3 (±0.2 kcal/mol)**

{"isomer": "CC[C@H]1CC[C@H](B(O)OCCO)CN1", "enthalpy_above_the_lowest_of_these_kcal_per_mol": 4.1}
{"isomer": "CC[C@H]1CC[C@@H](B(O)OCCO)CN1", "enthalpy_above_the_lowest_of_these_kcal_per_mol": 0.0}

**C13H20FNO2S (±0.3 kcal/mol)**

{"isomer": "COC(=O)[C@H]1CC[C@H]2CCC[C@]23CN[C@H](F)S[C@H]13", "enthalpy_above_the_lowest_of_these_kcal_per_mol": 0.0}
{"isomer": "COC(=O)[C@H]1CC[C@H]2CCC[C@@]23CN[C@H](F)S[C@@H]13", "enthalpy_above_the_lowest_of_these_kcal_per_mol": 7.6}
{"isomer": "COC(=O)[C@H]1CC[C@H]2CCC[C@]23CN[C@@H](F)S[C@@H]13", "enthalpy_above_the_lowest_of_these_kcal_per_mol": 4.0}
{"isomer": "COC(=O)[C@H]1CC[C@H]2CCC[C@@]23CN[C@@H](F)S[C@@H]13", "enthalpy_above_the_lowest_of_these_kcal_per_mol": 4.6}

**C6H11N2O2P (±0.5 kcal/mol)**

{"isomer": "COCc1nnoc1P(C)C", "enthalpy_above_the_lowest_of_these_kcal_per_mol": 14.1}
{"isomer": "CCC[P@](C)c1nnoc1O", "enthalpy_above_the_lowest_of_these_kcal_per_mol": 0.0}

**C11H15N (±0.5 kcal/mol)**

{"isomer": "CN(C)[C@H]1C[C@@H]1c1ccccc1", "enthalpy_above_the_lowest_of_these_kcal_per_mol": 31.3}
{"isomer": "CC(C)[C@H]1CN1c1ccccc1", "enthalpy_above_the_lowest_of_these_kcal_per_mol": 24.5}
{"isomer": "CC[C@H]1N[C@@H]1Cc1ccccc1", "enthalpy_above_the_lowest_of_these_kcal_per_mol": 23.2}
{"isomer": "CC(C)[N@]1C[C@H]1c1ccccc1", "enthalpy_above_the_lowest_of_these_kcal_per_mol": 24.4}
{"isomer": "CC[C@H]1CN1c1ccc(C)cc1", "enthalpy_above_the_lowest_of_these_kcal_per_mol": 24.4}
{"isomer": "CC[C@H]1C[N@@]1Cc1ccccc1", "enthalpy_above_the_lowest_of_these_kcal_per_mol": 28.7}
{"isomer": "N[C@H]1CCC[C@@H]1c1ccccc1", "enthalpy_above_the_lowest_of_these_kcal_per_mol": 0.0}
{"isomer": "CC(C)[C@H]1N[C@H]1c1ccccc1", "enthalpy_above_the_lowest_of_these_kcal_per_mol": 20.6}

**C10H18BNO3S (±0.7 kcal/mol)**

{"isomer": "CC(=O)OB(O)[C@H]1CCS[C@@H]2CCCN[C@H]21", "enthalpy_above_the_lowest_of_these_kcal_per_mol": 0.0}
{"isomer": "OB(O)[C@]12CC[C@H]1C[C@H]1CSCN[C@@H]1CO2", "enthalpy_above_the_lowest_of_these_kcal_per_mol": 31.9}

**C12H24N2O3 (±0.3 kcal/mol)**

{"isomer": "CC(=O)[C@H]1C[C@H](CCO)C[C@H](O)N1CCCN", "enthalpy_above_the_lowest_of_these_kcal_per_mol": 2.1}
{"isomer": "CC(=O)[C@H]1C[C@@H](CCO)C[C@H](O)N1CCCN", "enthalpy_above_the_lowest_of_these_kcal_per_mol": 1.1}
{"isomer": "CC(=O)[C@H]1C[C@@H](CCO)C[C@@H](O)N1CCCN", "enthalpy_above_the_lowest_of_these_kcal_per_mol": 0.0}

**C7H10F3NO2 (±0.2 kcal/mol)**

{"isomer": "COC(=O)CN(C)/C=C\\C(F)(F)F", "enthalpy_above_the_lowest_of_these_kcal_per_mol": 4.4}
{"isomer": "COC(=O)CN(C)/C=C/C(F)(F)F", "enthalpy_above_the_lowest_of_these_kcal_per_mol": 0.0}